Computed conformers (gas phase, atoms numbered as in the SMILES, hydrogens last, ±0.1 kcal/mol)

NC[P@@](CC(F)F)c1cc(O)ncn1

conformer,shape,relative energy (kcal/mol)
1,H15-N1-C2-P3 -179°; N1-C2-P3-C4 173°; C2-P3-C4-C5 52°; P3-C4-C5-F6 174°; C2-P3-C8-C9 38°,0.00
2,H15-N1-C2-P3 -71°; N1-C2-P3-C4 -49°; C2-P3-C4-C5 -96°; P3-C4-C5-F6 61°; C2-P3-C8-C9 41°,0.44
3,H15-N1-C2-P3 -46°; N1-C2-P3-C4 -38°; C2-P3-C4-C5 -80°; P3-C4-C5-F6 65°; C2-P3-C8-C9 99°,0.77
4,H15-N1-C2-P3 171°; N1-C2-P3-C4 -37°; C2-P3-C4-C5 -59°; P3-C4-C5-F6 -172°; C2-P3-C8-C9 -176°,0.86

NC[P@@](CC=O)c1cc(CO)c(N)cn1

conformer,shape,relative energy (kcal/mol)
1,H16-N1-C2-P3 -58°; N1-C2-P3-C4 173°; C2-P3-C4-C5 47°; P3-C4-C5-O6 -99°; C2-P3-C7-C8 36°; hydrogen bond N13-H···O11 2.17 Å,0.00
2,H16-N1-C2-P3 -54°; N1-C2-P3-C4 -170°; C2-P3-C4-C5 171°; P3-C4-C5-O6 -8°; C2-P3-C7-C8 132°; hydrogen bond N13-H···O11 2.19 Å,1.31
3,H16-N1-C2-P3 63°; N1-C2-P3-C4 -175°; C2-P3-C4-C5 -81°; P3-C4-C5-O6 105°; C2-P3-C7-C8 -175°; hydrogen bond N13-H···O11 2.18 Å,1.76
4,H16-N1-C2-P3 -68°; N1-C2-P3-C4 -178°; C2-P3-C4-C5 167°; P3-C4-C5-O6 104°; C2-P3-C7-C8 123°; hydrogen bond N13-H···O11 2.17 Å,1.87
5,H16-N1-C2-P3 -175°; N1-C2-P3-C4 69°; C2-P3-C4-C5 66°; P3-C4-C5-O6 112°; C2-P3-C7-C8 147°; hydrogen bond N13-H···O11 2.13 Å,2.83